## Reaction energies, computed (isolated molecules, 298.15 K, ±0.7 kcal/mol)

reaction: reaction enthalpy (kcal/mol)
Cc1ccc(-c2cccs2)cc1 (2-(4-methylphenyl)thiophene) + O[N+](=O)[O-] (nitric acid) = Cc1ccc(-c2cccs2)c([N+](=O)[O-])c1 + O (water): -24.9
Cc1ccc(-c2cccs2)cc1 (2-(4-methylphenyl)thiophene) + ClCl (chlorine) = Cc1ccc(-c2cccs2)c(Cl)c1 + Cl (hydrogen chloride): -27.6
Cc1ccc(-c2cccs2)cc1 (2-(4-methylphenyl)thiophene) + ClCl (chlorine) = Cc1ccc(-c2ccc(Cl)s2)cc1 + Cl (hydrogen chloride): -25.5
Cc1ccc(-c2cccs2)cc1 (2-(4-methylphenyl)thiophene) + ClCl (chlorine) = ClCc1ccc(-c2cccs2)cc1 + Cl (hydrogen chloride): -27.2
Cc1ccc(-c2cccs2)cc1 (2-(4-methylphenyl)thiophene) + O[N+](=O)[O-] (nitric acid) = Cc1ccc(-c2ccc([N+](=O)[O-])s2)cc1 + O (water): -27.2
Cc1ccc(C#N)cc1 + ClCl (chlorine) = N#Cc1ccc(CCl)cc1 + Cl (hydrogen chloride): -26.1
Cc1ccc(C#N)cc1 + O[N+](=O)[O-] (nitric acid) = Cc1ccc(C#N)cc1[N+](=O)[O-] + O (water): -26.0
Cc1ccc(C#N)cc1 + O[N+](=O)[O-] (nitric acid) = Cc1ccc(C#N)c([N+](=O)[O-])c1 + O (water): -23.8
Cc1ccc(C#N)cc1 + O (water) = Cc1ccc(C(N)=O)cc1: -17.2
Cc1ccc(C#N)cc1 + ClCl (chlorine) = Cc1ccc(C#N)cc1Cl + Cl (hydrogen chloride): -29.0
Cc1ccc(C#N)cc1 + ClCl (chlorine) = Cc1ccc(C#N)c(Cl)c1 + Cl (hydrogen chloride): -27.4
Cc1ccc(C#N)cc1 + C (methane) = C#N (hydrogen cyanide) + Cc1ccc(C)cc1: 9.7
Cc1ccc(C(=O)N=[N+]=[N-])cc1 + ClCl (chlorine) = [N-]=[N+]=NC(=O)c1ccc(CCl)cc1 + Cl (hydrogen chloride): -26.3
Cc1ccc(C(=O)N=[N+]=[N-])cc1 + C (methane) = Cc1ccc(C)cc1 + [N-]=[N+]=NC=O: 11.9
Cc1ccc(C(=O)N=[N+]=[N-])cc1 + [H][H] (hydrogen) = Cc1ccc(C(N)=O)cc1 + N#N (nitrogen): -81.3
Cc1ccc(C(=O)N=[N+]=[N-])cc1 + C#C (acetylene) = Cc1ccc(C(=O)n2ccnn2)cc1: -56.6
Cc1ccc(C(=O)N=[N+]=[N-])cc1 + O[N+](=O)[O-] (nitric acid) = Cc1ccc(C(=O)N=[N+]=[N-])c([N+](=O)[O-])c1 + O (water): -22.6
Cc1ccc(C(=O)N=[N+]=[N-])cc1 + O[N+](=O)[O-] (nitric acid) = Cc1ccc(C(=O)N=[N+]=[N-])cc1[N+](=O)[O-] + O (water): -27.2
Cc1ccc(C(=O)N=[N+]=[N-])cc1 = Cc1ccc(N=C=O)cc1 + N#N (nitrogen): -52.7
Cc1ccc(C(=O)N=[N+]=[N-])cc1 + ClCl (chlorine) = Cc1ccc(C(=O)N=[N+]=[N-])c(Cl)c1 + Cl (hydrogen chloride): -23.9